# Geometry (computed, gas phase, Å, at the energy minimum)

## CCNc1cccc(CO)c1, C9H13NO

24
C9H13NO
C 0.812 -0.144 0.033
C -0.426 0.411 0.357
H -0.801 -2.402 0.370
C -0.186 -2.325 -0.528
C 1.827 2.034 0.320
H -1.320 -0.197 0.364
H 0.888 -4.161 -0.182
H -0.587 -4.352 -1.134
C -1.891 2.336 1.005
C 0.586 2.584 0.646
H 2.908 0.267 -0.226
H 0.496 3.636 0.880
O -2.874 2.035 0.023
H 1.773 -1.707 -0.796
N 0.966 -1.498 -0.231
C 0.269 -3.706 -0.954
H -2.268 1.900 1.929
H 0.850 -3.657 -1.876
H -1.806 3.416 1.153
C 1.942 0.690 0.018
H -2.514 2.287 -0.830
C -0.538 1.769 0.667
H -0.812 -1.876 -1.308
H 2.707 2.661 0.300

Rotational constants (GHz): 1.633, 0.679, 0.494

## O=C(Cc1ccccc1)C1CCCC1, C13H16O

30
C13H16O
H -3.548 -3.097 2.398
C 3.295 1.001 -0.982
H -3.082 -0.129 -0.659
C -2.792 -0.546 0.297
C 1.021 0.182 -0.591
H 3.428 0.096 -2.981
C 2.698 0.546 -2.310
C -0.309 0.869 -0.805
H -4.224 -2.136 0.218
H 1.681 2.248 -0.295
H 3.925 1.886 -1.063
H -1.730 -2.032 3.696
C -2.029 -1.620 2.743
H 0.841 -0.581 -2.628
C -1.764 0.060 1.022
H 2.266 1.163 0.956
C -1.388 -0.490 2.245
H 2.245 1.396 -2.823
C -3.051 -2.217 2.015
O -0.769 1.097 -1.903
C -3.431 -1.677 0.790
H 2.056 -1.398 -1.637
H 0.874 -0.572 0.185
C 1.608 -0.431 -1.872
H -1.773 2.044 0.190
H -0.591 -0.027 2.814
H -0.358 1.662 1.193
H 3.900 0.196 -0.559
C 2.061 1.241 -0.110
C -1.058 1.268 0.456

Rotational constants (GHz): 1.533, 0.363, 0.342

## CN[C@H]1N[C@](Cl)(C(=O)O)[C@H](NOC(N)=O)[C@@H](N)[C@H]1P(C)C, C10H21ClN5O4P

42
C10H21ClN5O4P
H -1.694 -1.306 -1.139
H 1.088 1.944 -1.356
H -0.086 2.892 -0.724
Cl 2.386 0.012 -2.004
H 0.245 -1.432 -3.594
O 2.114 0.926 4.744
H 0.411 -2.249 -1.416
C 1.527 -0.838 -0.515
N 0.679 2.271 -0.494
H -3.663 -0.045 -1.724
H -0.866 -0.409 -4.510
C -3.795 0.418 -0.748
H 2.301 0.734 0.730
H -3.774 2.691 1.262
H 4.044 -0.422 3.885
C 2.618 -1.860 -0.205
C -1.066 0.427 -0.049
C 1.367 0.191 0.603
C -2.863 2.095 1.279
N 3.203 -0.509 3.349
O 2.405 -3.016 -0.850
P -2.440 1.618 -0.448
H -4.741 0.959 -0.755
H -1.508 -1.696 -3.494
H -1.397 -0.138 0.831
C 0.222 1.183 0.360
N -0.886 0.005 -2.470
H -3.841 -0.353 0.024
C 2.165 0.246 3.754
O 3.574 -1.655 0.491
H 3.158 -3.587 -0.652
H 0.025 1.625 1.338
H 0.250 -1.064 1.764
C -0.861 -0.600 -1.161
H -2.073 2.713 1.705
H -0.212 0.753 -2.541
N 1.168 -0.634 1.805
N 0.313 -1.435 -0.828
C -0.731 -0.934 -3.567
O 1.052 0.234 2.936
H 3.204 -0.981 2.462
H -3.020 1.228 1.924

Rotational constants (GHz): 0.318, 0.231, 0.158

## CN[C@H]1N[C@](Cl)(C(=O)O)[C@H](NOC(N)=O)[C@@H](N)[C@@H]1P(C)C, C10H21ClN5O4P

42
C10H21ClN5O4P
H -4.067 3.091 -0.116
H 2.983 0.848 0.335
H -3.280 1.097 -0.871
H -1.205 -0.914 -4.307
H 4.754 -0.091 4.320
N 0.432 -2.294 -0.465
H 0.337 -2.617 -1.417
H 0.026 -1.435 -3.154
H 0.289 -0.849 1.782
H -1.615 -3.207 -2.001
H 0.779 -0.391 -1.187
N -2.799 1.441 -0.049
H -0.929 1.649 -1.010
C 3.756 -0.401 2.610
P -2.131 -0.763 -2.095
H -0.342 0.288 -3.358
C 0.661 1.127 1.105
N -0.743 1.409 1.081
H -3.108 -2.767 -1.149
C 0.829 -0.384 0.951
C 1.479 2.009 0.113
H -3.081 -2.817 -2.906
N 2.224 -0.807 0.935
H 3.367 -1.093 4.481
C -1.402 1.083 -0.188
H 2.229 -1.716 0.478
C 0.205 -0.853 -0.377
O 2.722 1.654 -0.161
C -2.492 -2.563 -2.025
O 0.969 2.986 -0.369
H -2.423 3.455 -0.680
C -3.013 2.882 0.046
O 4.365 0.324 1.872
Cl 1.259 1.642 2.728
H -0.858 2.401 1.255
N 4.077 -0.696 3.895
H -0.255 -2.792 0.088
H -1.837 -0.936 0.298
O 2.634 -1.109 2.268
C -0.772 -0.713 -3.327
H -2.766 3.238 1.046
C -1.261 -0.416 -0.476

Rotational constants (GHz): 0.419, 0.186, 0.155

## CN[C@H]1N[C@](Cl)(C(=O)O)[C@@H](NOC(N)=O)[C@@H](N)[C@H]1P(C)C, C10H21ClN5O4P

42
C10H21ClN5O4P
N -1.685 -2.668 -3.864
C -3.093 0.200 1.541
H 1.105 0.693 2.488
H 3.946 -1.753 -1.275
H -2.114 0.364 -1.969
H 1.187 4.139 1.515
H 0.271 1.686 -1.145
H 4.518 -1.249 1.473
H 2.467 -1.177 -2.047
C 3.445 -1.101 1.597
H -1.562 -2.652 -4.859
N 0.904 2.150 0.969
C 0.978 -0.283 0.570
H -4.262 0.767 2.876
N -2.384 -0.350 -1.292
H 1.192 3.027 2.897
H 0.276 -1.227 -1.207
H 0.809 -1.219 1.111
O -3.654 -0.845 1.383
H -1.120 1.309 2.618
H 2.967 -2.074 1.725
O -2.248 -1.593 -2.010
H 3.297 -0.513 2.502
O -3.479 1.125 2.440
H -2.209 -3.424 -3.465
P 2.789 -0.187 0.139
C 0.736 3.236 1.919
Cl -2.201 2.239 0.009
N 0.435 0.786 -1.576
H -1.524 -1.365 0.267
O -1.421 -0.402 -3.755
H 2.385 -2.434 -0.784
H -0.070 0.718 -2.450
C -1.795 0.622 0.845
H -0.324 3.440 2.068
C -1.760 -1.454 -3.261
N -0.823 0.711 1.862
C 0.082 -0.293 -0.674
H 1.855 2.125 0.619
C 0.587 0.845 1.528
C -1.392 -0.396 -0.218
C 2.894 -1.524 -1.109

Rotational constants (GHz): 0.278, 0.255, 0.166

## CONC[C@]1(C(C)C)C[C@@H](S)[C@H](C(C)=O)S[C@](C)(C(F)(F)F)S1, C14H24F3NO2S3

47
C14H24F3NO2S3
C 0.276 3.195 0.918
C -0.791 0.779 -3.264
C 0.567 2.240 -0.246
C -2.206 -2.897 -0.141
O 3.330 0.481 2.777
C 0.711 0.752 0.160
C -0.590 -1.680 -3.079
N 2.286 1.156 2.061
H 0.063 0.765 -3.938
H 2.296 0.588 4.569
C -2.008 -1.410 0.165
F -0.564 -2.767 -2.311
F 0.507 -1.704 -3.843
S -1.186 -1.643 2.789
C -3.400 -3.282 -0.971
O -1.449 -3.721 0.318
C -0.667 -0.377 -2.266
H 1.971 -0.864 3.593
H -4.278 -2.709 -0.678
S -2.193 -0.321 -1.288
H -0.088 0.609 2.111
H 2.652 2.822 -0.430
C 2.056 0.393 0.835
H 0.028 4.174 0.507
H 1.972 2.145 -1.910
F -1.640 -1.798 -3.898
H -1.708 0.686 -3.846
H 2.725 2.038 1.825
H 2.884 0.489 0.127
H 1.134 3.324 1.574
C -0.804 -1.139 1.075
H 3.547 -0.676 4.403
H -3.582 -4.346 -0.853
H -2.910 -1.103 0.709
C -0.430 0.339 1.110
H 1.540 3.780 -1.395
C 1.752 2.769 -1.047
H 0.031 -1.749 0.742
H -0.561 2.872 1.531
H -1.276 -2.954 2.537
H -1.316 0.937 0.902
H -3.205 -3.060 -2.019
H -0.805 1.727 -2.737
C 2.739 -0.150 3.900
H 2.008 -0.655 1.135
H -0.322 2.270 -0.882
S 0.903 -0.328 -1.331

Rotational constants (GHz): 0.284, 0.176, 0.136